Computed conformers (isolated molecules, atoms numbered as in the SMILES, hydrogens last, ±0.4 kJ/mol):

**C=CSc1nnc(OC)n1[C@@H](OC(=O)c1ncon1)O[C@H](C)NN**

conformer  shape                                                                                            energy above the lowest (kJ/mol)
1          C1-C2-S3-C4 2°; C2-S3-C4-N5 -104°; N6-C7-O8-C9 2°; C7-N10-C11-O12 -57°; N10-C11-O12-C13 -77°     0.0
2          C1-C2-S3-C4 -5°; C2-S3-C4-N5 111°; N6-C7-O8-C9 2°; C7-N10-C11-O12 166°; N10-C11-O12-C13 -80°     2.0
3          C1-C2-S3-C4 167°; C2-S3-C4-N5 127°; N6-C7-O8-C9 3°; C7-N10-C11-O12 143°; N10-C11-O12-C13 -70°    2.3
4          C1-C2-S3-C4 -145°; C2-S3-C4-N5 -101°; N6-C7-O8-C9 0°; C7-N10-C11-O12 -50°; N10-C11-O12-C13 -88°  13.4
5          C1-C2-S3-C4 -158°; C2-S3-C4-N5 14°; N6-C7-O8-C9 0°; C7-N10-C11-O12 -49°; N10-C11-O12-C13 -92°    17.7

**C=Cc1[nH]c(CC)c2c([Si](C)(C)C)cc(OCC)cc12**

conformer  shape                                                                                                  energy above the lowest (kJ/mol)
1          C1-C2-C3-N4 1°; N4-C5-C6-C7 70°; C8-C9-Si10-C11 -179°; C14-C15-O16-C17 -180°; C15-O16-C17-C18 -179°    0.0
2          C1-C2-C3-N4 0°; N4-C5-C6-C7 -69°; C8-C9-Si10-C11 61°; C14-C15-O16-C17 -177°; C15-O16-C17-C18 78°       5.4
3          C1-C2-C3-N4 179°; N4-C5-C6-C7 69°; C8-C9-Si10-C11 -178°; C14-C15-O16-C17 -180°; C15-O16-C17-C18 -179°  5.7

**C=Cc1[nH]c(Cc2nnc(N)s2)c(B(O)O)c1F**

conformer  shape                                                                                                                            energy above the lowest (kJ/mol)
1          C1-C2-C3-N4 1°; N4-C5-C6-C7 -41°; C5-C6-C7-N8 53°; N9-C10-N11-H25 15°; C5-C13-B14-O15 0°; hydrogen bond N4-H···N8 2.16 Å         0.0
2          C1-C2-C3-N4 -1°; N4-C5-C6-C7 99°; C5-C6-C7-N8 86°; N9-C10-N11-H25 -146°; C5-C13-B14-O15 22°; hydrogen bond O15-H···N8 1.92 Å     16.9
3          C1-C2-C3-N4 -1°; N4-C5-C6-C7 101°; C5-C6-C7-N8 90°; N9-C10-N11-H25 -146°; C5-C13-B14-O15 -159°; hydrogen bond O16-H···N8 1.93 Å  16.9
4          C1-C2-C3-N4 -1°; N4-C5-C6-C7 -44°; C5-C6-C7-N8 67°; N9-C10-N11-H25 -14°; C5-C13-B14-O15 180°; hydrogen bond N4-H···N8 2.27 Å     25.7

**C=Cc1[nH]c(O)c(NC)c1Br**

conformer  shape                                                   energy above the lowest (kJ/mol)
1          C1-C2-C3-N4 -1°; N4-C5-O6-H16 -176°; C5-C7-N8-C9 108°   0.0
2          C1-C2-C3-N4 179°; N4-C5-O6-H16 -175°; C5-C7-N8-C9 107°  8.0
3          C1-C2-C3-N4 6°; N4-C5-O6-H16 -102°; C5-C7-N8-C9 -40°    20.7
4          C1-C2-C3-N4 -2°; N4-C5-O6-H16 112°; C5-C7-N8-C9 106°    21.6

**C=Cc1[nH]cnc1[Si](C)(C)CC(=O)O**

conformer  shape                                                                                                                                 energy above the lowest (kJ/mol)
1          C1-C2-C3-N4 0°; N6-C7-Si8-C9 107°; C7-Si8-C11-C12 79°; Si8-C11-C12-O13 105°; C11-C12-O14-H28 6°; hydrogen bond O14-H···N6 1.82 Å      0.0
2          C1-C2-C3-N4 -151°; N6-C7-Si8-C9 -133°; C7-Si8-C11-C12 82°; Si8-C11-C12-O13 105°; C11-C12-O14-H28 5°; hydrogen bond O14-H···N6 1.81 Å  5.9
3          C1-C2-C3-N4 -1°; N6-C7-Si8-C9 -128°; C7-Si8-C11-C12 172°; Si8-C11-C12-O13 81°; C11-C12-O14-H28 177°                                   13.2

**C=Cc1[nH]nc2c(C)c(C)c(NC(=O)c3ccccc3)cc12**

conformer  shape                                                                             energy above the lowest (kJ/mol)
1          C1-C2-C3-N4 -180°; C9-C11-N12-C13 -175°; C11-N12-C13-O14 2°; N12-C13-C15-C16 28°  0.0
2          C1-C2-C3-N4 -4°; C9-C11-N12-C13 175°; C11-N12-C13-O14 -1°; N12-C13-C15-C16 154°   1.3
3          C1-C2-C3-N4 2°; C9-C11-N12-C13 -65°; C11-N12-C13-O14 5°; N12-C13-C15-C16 -23°     8.2